Vibrations (calculated, gas phase, harmonic):

CC(C)(C/C=N/O)C1(C[C@@H](O)S(=O)(=O)c2nnco2)CC1, C12H19N3O5S:

Frequencies (harmonic, cm-1): 21, 24, 34, 53, 55, 68, 94, 115, 129, 141, 184, 192, 218, 220, 233, 240, 266, 280, 303, 320, 330, 344, 354, 365, 395, 398, 408, 413, 446, 460, 511, 544, 569, 588, 616, 630, 651, 677, 719, 784, 810, 824, 860, 869, 884, 923, 929, 955, 960, 960, 973, 977, 980, 991, 998, 1002, 1038, 1054, 1066, 1081, 1102, 1117, 1141, 1176, 1184, 1193, 1194, 1217, 1231, 1234, 1251, 1283, 1289, 1320, 1326, 1333, 1349, 1365, 1391, 1404, 1407, 1424, 1442, 1449, 1476, 1482, 1493, 1496, 1505, 1515, 1524, 1530, 1538, 1559, 1701, 3030, 3040, 3043, 3046, 3052, 3094, 3106, 3111, 3112, 3115, 3125, 3131, 3138, 3164, 3229, 3248, 3305, 3705, 3846
Zero-point energy: 842 kJ/mol
Entropy at 298.15 K (vibrations below 60 cm^-1 counted as 60): 637.1 J/(mol K)
Rotational constants (GHz): 0.522, 0.153, 0.136

CC(C)(C/C=N\O)C1(C[C@@H](O)S(=O)(=O)c2nnco2)CC1, C12H19N3O5S:

Frequencies (harmonic, cm-1): 17, 23, 35, 45, 51, 82, 87, 123, 130, 145, 161, 194, 216, 226, 232, 245, 262, 288, 316, 322, 328, 350, 360, 372, 390, 406, 412, 431, 467, 494, 512, 568, 579, 593, 624, 651, 662, 682, 719, 785, 804, 832, 859, 864, 868, 913, 920, 926, 939, 957, 960, 971, 979, 991, 1001, 1004, 1017, 1048, 1069, 1076, 1081, 1118, 1142, 1176, 1183, 1192, 1198, 1224, 1230, 1235, 1249, 1283, 1316, 1320, 1331, 1341, 1352, 1373, 1396, 1401, 1405, 1411, 1425, 1453, 1479, 1483, 1493, 1498, 1507, 1517, 1525, 1532, 1538, 1559, 1710, 3031, 3035, 3044, 3045, 3048, 3105, 3114, 3115, 3121, 3127, 3135, 3144, 3164, 3173, 3228, 3249, 3305, 3713, 3844
Zero-point energy: 843 kJ/mol
Entropy at 298.15 K (vibrations below 60 cm^-1 counted as 60): 632.8 J/(mol K)
Rotational constants (GHz): 0.567, 0.162, 0.154

COC(=O)C(=N)CC(C)(C)C, C8H15NO2:

Frequencies (harmonic, cm-1): 42, 50, 74, 139, 157, 191, 194, 232, 271, 293, 296, 313, 360, 387, 396, 410, 430, 501, 527, 652, 735, 812, 850, 916, 936, 953, 955, 964, 995, 1026, 1050, 1066, 1098, 1185, 1193, 1220, 1242, 1272, 1281, 1321, 1346, 1402, 1406, 1418, 1432, 1479, 1482, 1486, 1490, 1494, 1496, 1506, 1511, 1515, 1523, 1682, 1784, 3022, 3025, 3032, 3059, 3068, 3095, 3100, 3102, 3106, 3111, 3116, 3121, 3153, 3184, 3417
Zero-point energy: 593 kJ/mol
Entropy at 298.15 K (vibrations below 60 cm^-1 counted as 60): 462.5 J/(mol K)
Rotational constants (GHz): 1.709, 0.748, 0.611

C=CC[C@@H](F)N=O, C4H6FNO:

Frequencies (harmonic, cm-1): 78, 79, 112, 228, 313, 367, 405, 488, 644, 779, 855, 882, 948, 959, 1008, 1028, 1149, 1186, 1230, 1276, 1323, 1357, 1386, 1459, 1479, 1612, 1696, 3043, 3072, 3109, 3147, 3174, 3242
Zero-point energy: 258 kJ/mol
Entropy at 298.15 K (vibrations below 60 cm^-1 counted as 60): 360.2 J/(mol K)
Rotational constants (GHz): 7.325, 1.391, 1.240

CO[C@@H]1O[C@H](/C=N/O)C[C@@H](C(=O)CP(C)C)[C@@H]1CCO, C13H24NO5P:

Frequencies (harmonic, cm-1): 28, 32, 38, 51, 56, 65, 83, 97, 119, 136, 152, 161, 164, 185, 188, 194, 211, 231, 244, 266, 270, 288, 292, 305, 316, 319, 375, 377, 394, 411, 450, 486, 509, 568, 574, 585, 643, 680, 705, 724, 739, 754, 790, 823, 840, 851, 892, 901, 918, 938, 944, 954, 970, 971, 975, 1019, 1044, 1078, 1086, 1097, 1106, 1119, 1132, 1149, 1167, 1184, 1190, 1192, 1209, 1226, 1245, 1250, 1253, 1268, 1282, 1305, 1317, 1322, 1334, 1337, 1355, 1362, 1386, 1395, 1411, 1417, 1426, 1453, 1458, 1458, 1464, 1467, 1471, 1480, 1482, 1484, 1495, 1497, 1522, 1538, 1710, 1741, 2940, 3001, 3019, 3022, 3032, 3032, 3050, 3056, 3062, 3066, 3072, 3078, 3094, 3104, 3109, 3116, 3119, 3120, 3122, 3122, 3128, 3154, 3843, 3857
Zero-point energy: 975 kJ/mol
Entropy at 298.15 K (vibrations below 60 cm^-1 counted as 60): 671.8 J/(mol K)
Rotational constants (GHz): 0.343, 0.206, 0.162

CO[C@@H]1O[C@H](/C=N/O)C[C@@H](C(=O)CP(C)C)[C@H]1CCO, C13H24NO5P:

Frequencies (harmonic, cm-1): 19, 24, 36, 43, 50, 67, 88, 94, 107, 125, 135, 147, 167, 168, 180, 193, 208, 211, 219, 256, 263, 271, 286, 294, 309, 332, 368, 392, 407, 422, 461, 473, 505, 534, 578, 604, 622, 690, 706, 730, 741, 755, 807, 819, 837, 848, 885, 902, 916, 937, 946, 962, 970, 972, 1003, 1034, 1038, 1054, 1076, 1078, 1106, 1110, 1129, 1146, 1164, 1178, 1185, 1189, 1196, 1216, 1234, 1245, 1261, 1270, 1279, 1304, 1319, 1335, 1338, 1355, 1364, 1375, 1396, 1404, 1414, 1417, 1432, 1436, 1448, 1453, 1463, 1467, 1476, 1479, 1480, 1483, 1497, 1498, 1523, 1530, 1708, 1745, 2965, 2993, 3017, 3018, 3025, 3028, 3041, 3042, 3045, 3052, 3062, 3083, 3098, 3101, 3110, 3113, 3115, 3116, 3128, 3132, 3134, 3150, 3831, 3842
Zero-point energy: 973 kJ/mol
Entropy at 298.15 K (vibrations below 60 cm^-1 counted as 60): 678.1 J/(mol K)
Rotational constants (GHz): 0.347, 0.201, 0.151